**Conformers of Cc1ccc([C@@H]2C[C@H]2/C=C\CCO)cc1 (computed, isolated molecules, atoms numbered as in the SMILES, hydrogens last, ±0.4 kJ/mol)**

conformer	shape	relative energy (kJ/mol)
1	C4-C5-C6-C7 157°; C7-C8-C9-C10 -147°; C9-C10-C11-C12 95°; C10-C11-C12-O13 -64°; C11-C12-O13-H31 53°	0.00
2	C4-C5-C6-C7 28°; C7-C8-C9-C10 -158°; C9-C10-C11-C12 -76°; C10-C11-C12-O13 -58°; C11-C12-O13-H31 63°	2.23
3	C4-C5-C6-C7 111°; C7-C8-C9-C10 127°; C9-C10-C11-C12 98°; C10-C11-C12-O13 -63°; C11-C12-O13-H31 56°	4.56
4	C4-C5-C6-C7 -151°; C7-C8-C9-C10 130°; C9-C10-C11-C12 85°; C10-C11-C12-O13 -68°; C11-C12-O13-H31 -59°	6.17
5	C4-C5-C6-C7 -23°; C7-C8-C9-C10 -154°; C9-C10-C11-C12 -83°; C10-C11-C12-O13 -177°; C11-C12-O13-H31 -65°	6.35